Isomers of C8H8FNO, calculated (gas phase, 298.15 K, machine-learned potential, ±0.9 kJ/mol):

isomer	enthalpy above the lowest of these (kJ/mol)
OC/N=C/c1ccc(F)cc1	0.0
OC/N=C\c1ccc(F)cc1	20.2